**Geometry and vibrations, calculated (isolated molecules, Å, at the energy minimum)**

CP(C)[C@H]1[C@H](O)CCCC[C@@]1(F)[C@@H](Br)Oc1ccccc1, C16H23BrFO2P

44
C16H23BrFO2P
C 3.391 -0.989 0.278
P 1.726 -1.065 -0.493
C 1.533 -2.894 -0.410
C 0.706 -0.496 0.974
C 0.784 1.049 1.151
O 1.818 1.650 0.378
C 1.049 1.413 2.601
C -0.176 1.243 3.496
C -0.910 -0.094 3.403
C -1.611 -0.335 2.062
C -0.750 -0.997 0.994
F -0.696 -2.358 1.307
C -1.375 -0.924 -0.403
Br -3.177 -1.729 -0.436
O -1.414 0.397 -0.790
C -1.387 0.703 -2.134
C -1.163 2.046 -2.419
C -1.099 2.462 -3.740
C -1.258 1.543 -4.775
C -1.490 0.209 -4.473
C -1.561 -0.226 -3.151
H 3.411 -1.540 1.220
H 4.107 -1.444 -0.407
H 3.674 0.044 0.453
H 0.569 -3.228 -0.786
H 2.311 -3.317 -1.047
H 1.659 -3.271 0.605
H 1.162 -0.964 1.852
H -0.167 1.488 0.846
H 1.598 1.538 -0.552
H 1.883 0.809 2.967
H 1.371 2.455 2.631
H 0.127 1.409 4.531
H -0.893 2.034 3.256
H -1.675 -0.106 4.181
H -0.239 -0.926 3.630
H -2.007 0.605 1.673
H -2.464 -0.997 2.201
H -0.810 -1.537 -1.101
H -1.041 2.742 -1.602
H -0.922 3.505 -3.961
H -1.206 1.867 -5.804
H -1.623 -0.511 -5.268
H -1.770 -1.263 -2.937

Frequencies (harmonic, cm-1): 20, 32, 50, 57, 85, 91, 112, 130, 139, 159, 195, 199, 210, 212, 224, 242, 248, 271, 282, 288, 297, 314, 334, 375, 382, 412, 414, 419, 475, 511, 513, 526, 547, 588, 615, 624, 695, 700, 705, 725, 763, 772, 807, 832, 835, 839, 842, 853, 890, 893, 905, 929, 946, 969, 975, 979, 1000, 1001, 1016, 1045, 1054, 1076, 1086, 1101, 1111, 1123, 1128, 1151, 1168, 1172, 1185, 1198, 1229, 1252, 1253, 1262, 1281, 1300, 1309, 1316, 1326, 1328, 1338, 1359, 1369, 1382, 1393, 1398, 1400, 1408, 1447, 1465, 1466, 1476, 1484, 1490, 1493, 1494, 1500, 1507, 1531, 1642, 1650, 3019, 3021, 3025, 3030, 3034, 3039, 3054, 3072, 3075, 3082, 3092, 3108, 3110, 3116, 3117, 3138, 3158, 3186, 3192, 3201, 3212, 3218, 3788
Zero-point energy: 961.2 kJ/mol
Entropy at 298.15 K (vibrations below 60 cm^-1 counted as 60): 637.6 J/(mol K)
Rotational constants (GHz): 0.270, 0.205, 0.165

c1ccc(CCCCCCc2ccccc2)cc1, C18H22

40
C18H22
C 3.457 -1.293 -0.833
C 2.578 -0.888 0.164
C 1.234 -1.245 0.099
C 0.747 -2.008 -0.961
C -0.712 -2.370 -1.059
C -1.438 -1.634 -2.195
C -1.287 -0.117 -2.144
C -1.806 0.501 -0.854
C -1.555 1.999 -0.768
C -1.817 2.562 0.633
C -0.870 1.988 1.653
C -1.274 0.992 2.541
C -0.374 0.423 3.437
C 0.950 0.846 3.460
C 1.364 1.845 2.584
C 0.462 2.407 1.689
C 1.641 -2.408 -1.957
C 2.983 -2.058 -1.895
H 4.502 -1.022 -0.781
H 2.932 -0.294 0.996
H 0.563 -0.924 0.887
H -1.197 -2.154 -0.107
H -0.810 -3.445 -1.222
H -2.498 -1.902 -2.158
H -1.057 -1.997 -3.152
H -1.805 0.325 -2.999
H -0.230 0.138 -2.255
H -1.318 0.022 -0.006
H -2.878 0.300 -0.749
H -2.179 2.526 -1.495
H -0.515 2.202 -1.039
H -2.845 2.344 0.928
H -1.712 3.649 0.612
H -2.304 0.657 2.527
H -0.707 -0.352 4.114
H 1.650 0.405 4.155
H 2.390 2.187 2.599
H 0.793 3.181 1.008
H 1.280 -3.006 -2.785
H 3.661 -2.382 -2.673

Frequencies (harmonic, cm-1): 20, 31, 42, 45, 61, 106, 113, 146, 169, 209, 238, 268, 348, 357, 364, 411, 413, 418, 464, 493, 503, 576, 586, 628, 629, 710, 712, 723, 752, 758, 764, 788, 829, 856, 860, 863, 882, 924, 930, 943, 966, 987, 990, 1002, 1004, 1006, 1018, 1019, 1046, 1049, 1055, 1068, 1089, 1095, 1112, 1121, 1156, 1170, 1173, 1180, 1198, 1198, 1224, 1232, 1235, 1268, 1302, 1315, 1330, 1334, 1346, 1354, 1356, 1370, 1372, 1385, 1391, 1418, 1484, 1486, 1487, 1489, 1493, 1496, 1503, 1508, 1532, 1532, 1630, 1631, 1653, 1653, 3012, 3020, 3023, 3027, 3034, 3042, 3060, 3065, 3068, 3083, 3088, 3099, 3164, 3165, 3167, 3168, 3181, 3183, 3191, 3192, 3203, 3204
Zero-point energy: 926.4 kJ/mol
Entropy at 298.15 K (vibrations below 60 cm^-1 counted as 60): 544.9 J/(mol K)
Rotational constants (GHz): 0.541, 0.326, 0.244

ONc1ccccc1C#Cn1nnc2cc(C(F)F)ccc21, C15H10F2N4O

32
C15H10F2N4O
O -3.784 -1.706 -1.690
N -2.406 -1.435 -1.493
C -1.654 -1.653 -2.660
C -2.053 -2.560 -3.637
C -1.236 -2.800 -4.734
C -0.014 -2.148 -4.872
C 0.388 -1.245 -3.900
C -0.424 -0.985 -2.792
C -0.019 -0.044 -1.799
C 0.297 0.757 -0.953
N 0.671 1.614 0.017
N 0.921 2.953 -0.244
N 1.256 3.525 0.850
C 1.239 2.594 1.872
C 1.526 2.741 3.232
C 1.414 1.610 4.014
C 1.728 1.663 5.481
F 1.830 2.944 5.908
F 0.729 1.075 6.195
C 1.035 0.362 3.467
C 0.750 0.209 2.125
C 0.864 1.361 1.346
H -3.972 -2.365 -1.018
H -2.339 -0.468 -1.197
H -3.006 -3.056 -3.537
H -1.560 -3.502 -5.488
H 0.616 -2.338 -5.728
H 1.329 -0.721 -3.985
H 1.813 3.695 3.647
H 2.654 1.152 5.743
H 0.955 -0.491 4.127
H 0.455 -0.740 1.704

Frequencies (harmonic, cm-1): 4, 19, 24, 33, 65, 100, 107, 127, 165, 200, 209, 231, 259, 295, 314, 336, 355, 379, 389, 431, 435, 455, 484, 523, 540, 555, 566, 573, 600, 615, 621, 659, 710, 731, 761, 772, 775, 792, 818, 840, 879, 885, 905, 927, 965, 972, 977, 998, 1030, 1045, 1061, 1098, 1111, 1121, 1141, 1167, 1176, 1186, 1238, 1268, 1273, 1309, 1314, 1330, 1353, 1382, 1397, 1407, 1423, 1447, 1468, 1485, 1497, 1529, 1546, 1625, 1642, 1657, 1671, 2318, 3088, 3191, 3195, 3200, 3215, 3216, 3229, 3232, 3508, 3824
Zero-point energy: 604.0 kJ/mol
Entropy at 298.15 K (vibrations below 60 cm^-1 counted as 60): 580.9 J/(mol K)
Rotational constants (GHz): 0.658, 0.103, 0.095

CO[C@H](C)CS, C4H10OS

16
C4H10OS
C 0.614 -1.874 -0.540
O 0.805 -0.482 -0.420
C -0.280 0.181 0.210
C -1.414 0.433 -0.770
C 0.268 1.485 0.752
S 1.511 1.266 2.048
H 0.489 -2.336 0.443
H 1.504 -2.277 -1.014
H -0.253 -2.117 -1.158
H -0.632 -0.431 1.049
H -1.065 1.067 -1.585
H -1.784 -0.498 -1.194
H -2.246 0.928 -0.272
H 0.685 2.072 -0.065
H -0.536 2.062 1.209
H 2.335 0.521 1.305

Frequencies (harmonic, cm-1): 66, 116, 173, 209, 232, 271, 300, 348, 474, 495, 720, 792, 852, 939, 960, 1085, 1105, 1132, 1176, 1186, 1213, 1272, 1285, 1372, 1395, 1411, 1463, 1480, 1494, 1504, 1509, 1518, 2716, 3001, 3006, 3043, 3064, 3065, 3119, 3125, 3128, 3140
Zero-point energy: 358.6 kJ/mol
Entropy at 298.15 K (vibrations below 60 cm^-1 counted as 60): 370.2 J/(mol K)
Rotational constants (GHz): 4.230, 1.787, 1.342

CP(C)C(=N)CN, C4H11N2P

18
C4H11N2P
C -1.989 -1.219 1.033
P -1.435 0.219 0.055
C -1.213 -0.580 -1.591
C 0.327 0.291 0.576
N 0.750 -0.431 1.535
C 1.184 1.325 -0.139
N 2.587 1.194 0.224
H -1.313 -2.065 0.919
H -2.993 -1.492 0.708
H -2.023 -0.946 2.085
H -0.744 0.112 -2.289
H -2.197 -0.829 -1.988
H -0.616 -1.490 -1.524
H 1.730 -0.190 1.711
H 0.830 2.310 0.171
H 0.996 1.257 -1.216
H 3.038 0.477 -0.328
H 3.082 2.057 0.056

Frequencies (harmonic, cm-1): 44, 85, 172, 177, 189, 208, 217, 253, 299, 366, 441, 498, 687, 736, 744, 826, 835, 875, 899, 935, 962, 974, 1021, 1109, 1179, 1310, 1320, 1332, 1352, 1411, 1458, 1462, 1478, 1478, 1489, 1649, 1667, 3006, 3031, 3041, 3074, 3120, 3129, 3132, 3145, 3378, 3525, 3615
Zero-point energy: 402.7 kJ/mol
Entropy at 298.15 K (vibrations below 60 cm^-1 counted as 60): 401.2 J/(mol K)
Rotational constants (GHz): 3.708, 1.362, 1.132

c1ccc2c3c(ccc2c1)CCNC3, C13H13N

27
C13H13N
C 1.603 2.736 2.140
C 2.243 2.442 0.919
C 1.726 1.493 0.072
C 0.540 0.787 0.400
C -0.023 -0.203 -0.463
C -1.156 -0.885 -0.079
C -1.780 -0.577 1.157
C -1.272 0.378 1.990
C -0.094 1.081 1.635
C 0.459 2.066 2.488
C -1.750 -1.966 -0.944
C -0.748 -2.447 -1.974
N -0.220 -1.275 -2.656
C 0.648 -0.503 -1.780
H 2.016 3.487 2.798
H 3.147 2.969 0.648
H 2.236 1.283 -0.857
H -2.674 -1.121 1.436
H -1.755 0.605 2.931
H -0.041 2.279 3.424
H -2.078 -2.795 -0.313
H -2.631 -1.577 -1.458
H 0.043 -3.027 -1.474
H -1.229 -3.095 -2.704
H 0.298 -1.550 -3.479
H 0.893 0.432 -2.285
H 1.600 -1.020 -1.574

Frequencies (harmonic, cm-1): 88, 104, 165, 212, 231, 299, 339, 400, 416, 441, 444, 497, 522, 538, 548, 625, 648, 687, 733, 751, 785, 814, 834, 863, 875, 891, 931, 967, 977, 995, 1001, 1018, 1024, 1048, 1093, 1110, 1158, 1166, 1180, 1206, 1211, 1226, 1241, 1252, 1291, 1300, 1329, 1362, 1391, 1407, 1427, 1433, 1468, 1476, 1488, 1498, 1509, 1514, 1554, 1626, 1646, 1673, 2925, 2943, 3034, 3068, 3078, 3094, 3167, 3174, 3185, 3187, 3200, 3209, 3544
Zero-point energy: 602.6 kJ/mol
Entropy at 298.15 K (vibrations below 60 cm^-1 counted as 60): 414.3 J/(mol K)
Rotational constants (GHz): 1.525, 0.532, 0.400